Effects of one substituent, computed (gas phase, 298.15 K, from a machine-learned potential, ±3 kJ/mol)

**Bond dissociation enthalpy**

substituent,molecule,product,bond dissociation enthalpy (kJ/mol)
ethyl,C=CCCC(CC)CO,C=CC[CH]C(CC)CO + [H],408
methylsulfonyl,C=CCCC(CO)S(C)(=O)=O,C=CC[CH]C(CO)S(C)(=O)=O + [H],411
H,C=CCCCCO,C=CC[CH]CCO + [H],414
methyl,C=CCCC(C)CO,C=CC[CH]C(C)CO + [H],415
4-aminophenyl,C=CCCC(CO)c1ccc(N)cc1,C=CC[CH]C(CO)c1ccc(N)cc1 + [H],415
vinyl,C=CCCC(C=C)CO,C=CC[CH]C(C=C)CO + [H],418

**Deprotonation enthalpy**

substituent,molecule,product,deprotonation enthalpy (kJ/mol)
4-(trifluoromethyl)phenyl,CC(=O)CNC(=O)Nc1ccc(C(F)(F)F)cc1,CC(=O)C[N-]C(=O)Nc1ccc(C(F)(F)F)cc1,1412
cyanomethyl,CC(=O)CNC(=O)NCC#N,CC(=O)C[N-]C(=O)NCC#N,1432
chloromethyl,CC(=O)CNC(=O)NCCl,CC(=O)C[N-]C(=O)NCCl,1433
4-methoxyphenyl,COc1ccc(NC(=O)NCC(C)=O)cc1,COc1ccc(NC(=O)[N-]CC(C)=O)cc1,1445
4-aminophenyl,CC(=O)CNC(=O)Nc1ccc(N)cc1,CC(=O)C[N-]C(=O)Nc1ccc(N)cc1,1451
propynyl,CC#CNC(=O)NCC(C)=O,CC#CNC(=O)[N-]CC(C)=O,1461
methoxycarbonyl,COC(=O)NC(=O)NCC(C)=O,COC(=O)NC(=O)[N-]CC(C)=O,1464
H,CC(=O)CNC(N)=O,CC(=O)C[N-]C(N)=O,1475

**Hydrolysis of the C(=O)-N bond with O**

substituent,molecule,product,reaction enthalpy (kJ/mol)
acetoxy,CC(=O)OCNC(=O)COS(=O)(=O)O,CC(=O)OCN + O=C(O)COS(=O)(=O)O,31
methylthio,CSCNC(=O)COS(=O)(=O)O,CSCN + O=C(O)COS(=O)(=O)O,38
vinyl,C=CCNC(=O)COS(=O)(=O)O,C=CCN + O=C(O)COS(=O)(=O)O,38
benzyl,O=C(COS(=O)(=O)O)NCCc1ccccc1,NCCc1ccccc1 + O=C(O)COS(=O)(=O)O,41
methoxycarbonyl,COC(=O)CNC(=O)COS(=O)(=O)O,COC(=O)CN + O=C(O)COS(=O)(=O)O,41
H,CNC(=O)COS(=O)(=O)O,CN + O=C(O)COS(=O)(=O)O,41
phenyl,O=C(COS(=O)(=O)O)NCc1ccccc1,NCc1ccccc1 + O=C(O)COS(=O)(=O)O,43
isopropyl,CC(C)CNC(=O)COS(=O)(=O)O,CC(C)CN + O=C(O)COS(=O)(=O)O,46